## Calculated enthalpies of isomers (gas phase, 298.15 K)

### C6H9ClS (±0.008 eV)

| isomer | relative enthalpy (eV) |
| --- | --- |
| S/C=C(/CCl)C1CC1 | 0.000 |
| S/C=C(\CCl)C1CC1 | 0.018 |

### C7H14N6O2S (±0.011 eV)

| isomer | relative enthalpy (eV) |
| --- | --- |
| NN[C@H]1Cc2[nH]nnc2C[C@@H](S(N)(=O)=O)C1 | 0.000 |
| NN[C@H]1Cc2[nH]nnc2C[C@H](S(N)(=O)=O)C1 | 0.051 |

### C14H15Cl (±0.011 eV)

| isomer | relative enthalpy (eV) |
| --- | --- |
| Cc1ccc(/C=C/C=C/C=C/CCl)cc1 | 0.000 |
| Cc1ccc(/C=C/C=C/C=C\CCl)cc1 | 0.061 |
| Cc1ccc(/C=C/C=C\C=C\CCl)cc1 | 0.065 |
| Cc1ccc(/C=C/C=C\C=C/CCl)cc1 | 0.133 |

### C18H28O2S (±0.013 eV)

| isomer | relative enthalpy (eV) |
| --- | --- |
| O=C(O[C@H]1CC[C@H]2CCC[C@@H]2C1)[C@H]1CC[C@H]2CSCC[C@@H]21 | 0.000 |
| O=C(O[C@H]1CC[C@H]2CCC[C@H]2C1)[C@H]1CC[C@H]2CSCC[C@H]21 | 0.119 |
| O=C(O[C@H]1CC[C@H]2CCC[C@H]2C1)[C@@H]1CC[C@H]2CSCC[C@@H]21 | 0.224 |
| O=C(O[C@H]1CC[C@H]2CCC[C@H]2C1)[C@H]1CC[C@@H]2CSCC[C@H]21 | 0.237 |

### C10H13BO2 (±0.02 eV)

| isomer | relative enthalpy (eV) |
| --- | --- |
| C/C(=C/c1ccc(C)cc1)B(O)O | 0.000 |
| Cc1ccc(/C=C/CB(O)O)cc1 | 0.003 |
| OB(O)/C=C\CCc1ccccc1 | 0.181 |
| C=C(C)[C@H](B(O)O)c1ccccc1 | 0.214 |

### C12H19FN2O3S (±0.013 eV)

| isomer | relative enthalpy (eV) |
| --- | --- |
| C[C@H]1COCCC[C@H](C[C@H](O)c2nc(F)ns2)[C@@H]1O | 0.000 |
| C[C@H]1COCCC[C@@H](C[C@H](O)c2nc(F)ns2)[C@H]1O | 0.096 |
| C[C@H]1COCCC[C@H](C[C@H](O)c2nc(F)ns2)[C@H]1O | 0.168 |
| C[C@H]1COCCC[C@H](C[C@@H](O)c2nc(F)ns2)[C@@H]1O | 0.192 |

### C14H12N2O (±0.012 eV)

| isomer | relative enthalpy (eV) |
| --- | --- |
| N#Cc1ccc(/C=C/C=C/C=C/C(N)=O)cc1 | 0.000 |
| N#Cc1ccc(/C=C/C=C/C=C\C(N)=O)cc1 | 0.047 |
| N#Cc1ccc(/C=C/C=C\C=C\C(N)=O)cc1 | 0.055 |
| N#Cc1ccc(/C=C/C=C\C=C/C(N)=O)cc1 | 0.153 |

### C8H15F2NO (±0.01 eV)

| isomer | relative enthalpy (eV) |
| --- | --- |
| CC(C)(C)[C@H]1CON[C@@H]1C(F)F | 0.000 |
| CC(C)(C)[C@H]1CON[C@H]1C(F)F | 0.246 |